Isomers of C12H15N (computed, gas phase, 298.15 K, ±0.6 kcal/mol)

| isomer | enthalpy above the lowest of these (kcal/mol) |
| --- | --- |
| CN(C)C1=C[C@H]1Cc1ccccc1 | 60.4 |
| CN(C)[C@H]1C=C(c2ccccc2)C1 | 38.7 |
| CN(C)C1=C[C@H](c2ccccc2)C1 | 35.7 |
| C[C@H]1CCC=C[C@@H]1c1ccncc1 | 5.4 |
| Nc1ccc([C@H]2C=CCCC2)cc1 | 1.4 |
| C[C@H]1CCC=C1c1ccc(N)cc1 | 0.0 |